## Geometry (computed, gas phase, Å, at the energy minimum)

23
C6H12BNO3
C 0.70 0.60 1.10
H -2.43 1.83 -1.91
H 1.47 -0.27 -3.16
O 1.81 -2.71 2.62
H -0.54 -0.65 0.12
H 1.21 -0.75 -1.40
H 2.45 -2.29 3.20
C -2.17 1.17 -1.09
B 1.13 -1.81 1.84
H 2.14 0.13 2.49
N -0.37 0.34 0.28
C 0.97 -0.10 -2.22
C -0.67 1.21 -0.84
C 1.37 -0.29 1.86
H -0.12 1.53 -2.94
H 0.96 1.66 1.13
C 0.09 0.89 -2.09
H -2.46 0.15 -1.37
O -2.90 1.61 0.04
O 0.19 -2.34 0.99
H -0.43 2.23 -0.52
H -2.53 1.14 0.80
H 0.15 -3.30 1.07

Structure: C=C[C@@H](CO)N/C=C\B(O)O